## Bonds broken and formed, calculated (isolated molecules, 298.15 K, bond dissociation enthalpies in kJ/mol, ±2 kJ/mol)

C#CCCOCC + OO -> C#CCCOCCO + O: ΔH -258.3 kJ/mol
  broken: C-H in C#CCCOCC 429.2, O-O in OO 209.5
  formed: C-O in C#CCCOCCO 400.6, H-O in O 496.4

C#CCCOCC=O + BrBr -> O=CCOCBr + C#CCBr: ΔH -14.5 kJ/mol
  broken: C-C in C#CCCOCC=O 318.4, Br-Br in BrBr 192.5
  formed: C-Br in O=CCOCBr 288.8, C-Br in C#CCBr 236.6